Conformers, calculated (isolated molecules, atoms numbered as in the SMILES, hydrogens last, ±0.1 kcal/mol):

**NS(=O)(=O)[C@@]12COCN[C@@H]1CSCN2**

conformer,shape,ΔE (kcal/mol)
1,H15-N1-S2-O3 12°; N1-S2-C5-C6 163°,0.00
2,H15-N1-S2-O3 41°; N1-S2-C5-C6 53°; hydrogen bond N14-H···O4 2.23 Å,3.82
3,H15-N1-S2-O3 -141°; N1-S2-C5-C6 -54°,3.93
4,H15-N1-S2-O3 -144°; N1-S2-C5-C6 48°; hydrogen bond N14-H···O4 2.22 Å,4.02
5,H15-N1-S2-O3 -1°; N1-S2-C5-C6 64°,4.71

**NS(=O)(=O)[C@@]12COCN[C@H]1CSCN2**

conformer,shape,ΔE (kcal/mol)
1,H15-N1-S2-O3 -179°; N1-S2-C5-C6 -53°; S2 on C5 axial; N14 on C5 equatorial; C11 on C10 equatorial; S2 on C5 axial; C6 on C5 equatorial; N9 on C10 equatorial,0.00
2,H15-N1-S2-O3 58°; N1-S2-C5-C6 -49°,5.58
3,H15-N1-S2-O3 -128°; N1-S2-C5-C6 73°; S2 on C5 axial; N14 on C5 equatorial; C11 on C10 equatorial; S2 on C5 axial; C6 on C5 equatorial; N9 on C10 equatorial,7.25

**COC(=O)CC[C@@H](Br)C1CC1**

conformer,shape,ΔE (kcal/mol)
1,C1-O2-C3-O4 -1°; O2-C3-C5-C6 169°; C3-C5-C6-C7 -62°; C5-C6-C7-Br8 -177°; C6-C7-C9-C10 94°,0.00
2,C1-O2-C3-O4 0°; O2-C3-C5-C6 -177°; C3-C5-C6-C7 176°; C5-C6-C7-Br8 64°; C6-C7-C9-C10 88°,0.29
3,C1-O2-C3-O4 -1°; O2-C3-C5-C6 -72°; C3-C5-C6-C7 -64°; C5-C6-C7-Br8 172°; C6-C7-C9-C10 93°,0.60
4,C1-O2-C3-O4 0°; O2-C3-C5-C6 179°; C3-C5-C6-C7 179°; C5-C6-C7-Br8 -66°; C6-C7-C9-C10 152°,0.77
5,C1-O2-C3-O4 0°; O2-C3-C5-C6 156°; C3-C5-C6-C7 -81°; C5-C6-C7-Br8 -69°; C6-C7-C9-C10 -163°,0.85

**Nc1ccc(/C=C(/O)CS)cc1**

conformer,shape,ΔE (kcal/mol)
1,H13-N1-C2-C3 -157°; C4-C5-C6-C7 44°; C6-C7-O8-H18 -155°; C6-C7-C9-S10 133°; C7-C9-S10-H21 -62°,0.00
2,H13-N1-C2-C3 28°; C4-C5-C6-C7 139°; C6-C7-O8-H18 -5°; C6-C7-C9-S10 107°; C7-C9-S10-H21 57°,0.28
3,H13-N1-C2-C3 156°; C4-C5-C6-C7 144°; C6-C7-O8-H18 -6°; C6-C7-C9-S10 105°; C7-C9-S10-H21 178°,1.72
4,H13-N1-C2-C3 -27°; C4-C5-C6-C7 -92°; C6-C7-O8-H18 5°; C6-C7-C9-S10 -100°; C7-C9-S10-H21 72°,2.47
5,H13-N1-C2-C3 -26°; C4-C5-C6-C7 -40°; C6-C7-O8-H18 158°; C6-C7-C9-S10 106°; C7-C9-S10-H21 41°,2.56

**Nc1ccc(/C=C(\O)CS)cc1**

conformer,shape,ΔE (kcal/mol)
1,H13-N1-C2-C3 157°; C4-C5-C6-C7 -3°; C6-C7-O8-H18 -159°; C6-C7-C9-S10 133°; C7-C9-S10-H21 -59°,0.00
2,H13-N1-C2-C3 -157°; C4-C5-C6-C7 45°; C6-C7-O8-H18 3°; C6-C7-C9-S10 114°; C7-C9-S10-H21 60°,1.09
3,H13-N1-C2-C3 -156°; C4-C5-C6-C7 -5°; C6-C7-O8-H18 -157°; C6-C7-C9-S10 129°; C7-C9-S10-H21 132°,1.63

**NCC=C=C[SiH3]**

conformer,shape,ΔE (kcal/mol)
1,H7-N1-C2-C3 -58°; N1-C2-C3-C4 1°,0.00
2,H7-N1-C2-C3 62°; N1-C2-C3-C4 116°,0.33
3,H7-N1-C2-C3 176°; N1-C2-C3-C4 124°,0.36
4,H7-N1-C2-C3 67°; N1-C2-C3-C4 -124°,0.41
5,H7-N1-C2-C3 176°; N1-C2-C3-C4 121°,1.39

15
NCC=C=C[SiH3] conformer 1, 0.00 kcal/mol
N 1.7389 1.4807 -0.2615
C 1.2626 0.9386 -1.5203
C -0.0549 0.1917 -1.4821
C -0.7718 0.0374 -0.3991
C -1.4416 -0.1479 0.7122
Si -1.1216 -1.6329 1.7795
H 1.0481 2.1114 0.1247
H 1.8477 0.7360 0.4153
H 2.0281 0.2694 -1.9162
H 1.1767 1.7575 -2.2365
H -0.4188 -0.2288 -2.4134
H -2.1947 0.5836 0.9916
H -0.7068 -1.2132 3.1335
H -2.3423 -2.4522 1.9135
H -0.0496 -2.4313 1.1588

15
NCC=C=C[SiH3] conformer 2, 0.33 kcal/mol
N 1.3911 -1.2669 -2.4633
C 0.9999 -1.2613 -1.0568
C 0.9805 0.1023 -0.4072
C -0.1071 0.6646 0.0546
C -1.1998 1.1801 0.5613
Si -1.6546 0.8888 2.3376
H 2.3365 -0.9219 -2.5661
H 0.7966 -0.6369 -2.9862
H 0.0117 -1.7100 -0.9712
H 1.6939 -1.9075 -0.5186
H 1.9168 0.6475 -0.3508
H -1.8306 1.7890 -0.0798
H -1.7187 2.1686 3.0709
H -0.6351 0.0166 2.9461
H -2.9811 0.2471 2.4296

15
NCC=C=C[SiH3] conformer 3, 0.36 kcal/mol
N 0.2734 0.0063 -2.7514
C -0.7501 0.4316 -1.7978
C -0.8779 -0.5988 -0.7122
C -0.7404 -0.3254 0.5599
C -0.5559 -0.0461 1.8263
Si 1.1322 -0.1463 2.5906
H 0.3264 0.6559 -3.5243
H 1.1803 0.0020 -2.3033
H -1.6946 0.4978 -2.3398
H -0.5630 1.4080 -1.3411
H -1.0777 -1.6182 -1.0207
H -1.4168 0.2462 2.4206
H 2.0970 -0.5455 1.5507
H 1.5194 1.1634 3.1521
H 1.1476 -1.1310 3.6903

15
NCC=C=C[SiH3] conformer 4, 0.41 kcal/mol
N 1.9333 -2.2273 -0.8455
C 1.4925 -0.8345 -0.7866
C 0.7703 -0.5898 0.5077
C -0.4500 -0.1219 0.5734
C -1.6498 0.4015 0.6224
Si -1.8843 2.2410 0.7090
H 1.1304 -2.8400 -0.9003
H 2.4854 -2.3862 -1.6776
H 0.8466 -0.5312 -1.6159
H 2.3850 -0.2074 -0.8193
H 1.2938 -0.8460 1.4211
H -2.5055 -0.2672 0.6182
H -2.6580 2.7175 -0.4550
H -2.6310 2.6079 1.9286
H -0.5587 2.8835 0.7198